# Vibrations of CC(C)(C)C(=O)/C=C\[C@H](O)OC(F)(F)F, C9H13F3O3, calculated (gas phase, harmonic)

Harmonic vibrations (cm^-1): 13, 18, 34, 74, 95, 150, 173, 188, 199, 219, 252, 262, 294, 313, 343, 365, 368, 376, 414, 445, 488, 521, 565, 606, 640, 663, 709, 720, 751, 804, 835, 874, 936, 944, 956, 962, 969, 1000, 1023, 1035, 1047, 1106, 1161, 1198, 1240, 1248, 1264, 1274, 1304, 1314, 1369, 1402, 1408, 1418, 1434, 1441, 1485, 1490, 1492, 1507, 1512, 1520, 1526, 1678, 1730, 3035, 3036, 3045, 3114, 3115, 3117, 3118, 3120, 3123, 3135, 3174, 3193, 3570
Zero-point energy: 575 kJ/mol
Entropy at 298.15 K (vibrations below 60 cm^-1 counted as 60): 523.3 J/(mol K)
Rotational constants (GHz): 1.074, 0.324, 0.302